Relaxed molecules, computed positions (Å). Atoms in no particular order

Positions:
H1 0.138 -0.295 -2.795
C2 0.652 -0.840 1.307
H3 1.798 0.686 4.126
H4 1.082 1.308 -0.374
H5 -1.260 1.051 0.702
H6 -2.006 -0.537 0.751
C7 0.901 0.362 -0.894
C8 -1.130 1.276 -2.078
C9 0.970 0.179 2.210
H10 -2.796 1.927 -3.265
H11 -1.403 2.568 -5.014
H12 -2.198 -0.552 -1.717
H13 1.743 -3.483 3.155
H14 -0.128 -1.477 -0.549
C15 0.939 -2.157 1.665
H16 -2.991 0.868 -1.056
C17 2.439 -1.733 5.041
H18 -1.891 0.564 -3.950
H19 0.699 -2.957 0.978
H20 -1.011 2.249 -1.589
C21 1.834 -1.432 3.776
C22 -2.016 0.396 -1.201
H23 0.759 1.209 1.956
C24 -1.792 1.518 -3.418
H25 0.882 1.295 -2.845
O26 -0.990 2.426 -4.161
N27 2.927 -1.976 6.063
C28 1.525 -2.459 2.887
C29 1.555 -0.107 3.434
H30 1.874 -0.112 -1.032
C31 0.249 0.645 -2.243
C32 -1.369 0.114 0.150
C33 0.012 -0.528 -0.021

Bonds of each atom but hydrogen, with their lengths:
C2: C9 1.398, C15 1.395, C33 1.507
C7: H4 1.095, H30 1.091, C31 1.525, C33 1.531
C8: H20 1.095, C22 1.526, C24 1.514, C31 1.525
C9: C2 1.398, H23 1.082, C29 1.386
C15: C2 1.395, H19 1.081, C28 1.388
C17: C21 1.434, N27 1.158
C21: C17 1.434, C28 1.393, C29 1.397
C22: C8 1.526, H12 1.095, H16 1.093, C32 1.524
C24: C8 1.514, H10 1.095, H18 1.097, O26 1.421
O26: H11 0.958, C24 1.421
N27: C17 1.158
C28: H13 1.081, C15 1.388, C21 1.393
C29: H3 1.080, C9 1.386, C21 1.397
C31: H1 1.096, C7 1.525, C8 1.525, H25 1.089
C32: H5 1.093, H6 1.091, C22 1.524, C33 1.533
C33: C2 1.507, C7 1.531, H14 1.095, C32 1.533

Triple bond: C17#N27
Aromatic bonds: C2:C9, C2:C15, C9:C29, C15:C28, C21:C28, C21:C29

C8 [C@@H]: H20, C24, C22 clockwise seen from C31

SMILES: N#Cc1ccc([C@@H]2CC[C@@H](CO)CC2)cc1

Atoms in the order of the SMILES: N27, C17, C21, C29, C9, C2, C33, C7, C31, C8, C24, O26, C22, C32, C15, C28


Positions:
C1 -0.053 0.138 -1.747
H2 -0.996 0.356 -1.249
H3 0.024 -0.927 -1.953
H4 1.109 -1.353 0.475
Cl5 -2.768 0.549 2.537
C6 -1.312 0.223 1.860
H7 -0.007 0.687 -2.684
S8 1.333 0.704 -0.751
H9 1.864 -0.064 1.408
C10 -0.237 -0.015 1.372
C11 1.042 -0.296 0.733

Bonds of each atom but hydrogen, with their lengths:
C1: H2 1.088, H3 1.087, H7 1.087, S8 1.798
Cl5: C6 1.638
C6: Cl5 1.638, C10 1.204
S8: C1 1.798, C11 1.813
C10: C6 1.204, C11 1.457
C11: H4 1.090, S8 1.813, H9 1.089, C10 1.457

Triple bond: C6#C10

SMILES: CSCC#CCl

Atoms in the order of the SMILES: C1, S8, C11, C10, C6, Cl5


Positions:
H1 -1.308 1.517 -1.191
O2 3.604 -0.009 -2.265
C3 -0.462 0.368 0.417
H4 -3.640 1.068 -0.553
C5 1.327 0.233 -1.429
H6 1.039 0.913 -2.223
C7 -1.518 0.903 -0.324
O8 3.226 0.064 -0.055
H9 -2.281 -1.283 2.755
H10 0.044 -0.850 2.120
C11 -2.835 0.652 0.035
C12 0.951 0.671 -0.012
H13 2.335 0.651 1.689
H14 -4.139 -0.335 1.426
O15 -0.087 -1.124 -2.675
C16 -2.072 -0.670 1.892
H17 1.093 1.755 -0.008
C18 -3.114 -0.137 1.146
O19 1.061 -2.036 -1.070
C20 2.083 0.060 0.815
H21 1.879 -0.970 1.096
C22 2.849 0.070 -1.347
N23 0.719 -1.090 -1.766
C24 -0.751 -0.421 1.527

Bonds of each atom but hydrogen, with their lengths:
O2: C22 1.191
C3: C7 1.397, C12 1.507, C24 1.392
C5: H6 1.084, C12 1.530, C22 1.533, N23 1.495
C7: H1 1.083, C3 1.397, C11 1.388
O8: C20 1.436, C22 1.346
C11: H4 1.080, C7 1.388, C18 1.391
C12: C3 1.507, C5 1.530, H17 1.093, C20 1.529
O15: N23 1.215
C16: H9 1.079, C18 1.388, C24 1.393
C18: C11 1.391, H14 1.081, C16 1.388
O19: N23 1.223
C20: O8 1.436, C12 1.529, H13 1.085, H21 1.087
C22: O2 1.191, C5 1.533, O8 1.346
N23: C5 1.495, O15 1.215, O19 1.223
C24: C3 1.392, H10 1.081, C16 1.393

Double bonds: O2=C22, O15=N23
Aromatic bonds: C3:C7, C3:C24, C7:C11, C11:C18, C16:C18, C16:C24

C12 [C@H]: H17, C3, C5 anticlockwise seen from C20

SMILES: O=C1OC[C@H](c2ccccc2)[C@@H]1[N+](=O)[O-]

Atoms in the order of the SMILES: O2, C22, O8, C20, C12, C3, C7, C11, C18, C16, C24, C5, N23, O15, O19